## Geometry, computed (gas phase, Å, at the energy minimum)

35
C14H16N2O2S
H -2.8581 -1.5989 -2.1457
H 0.5752 -2.1029 0.7786
H -1.1923 -1.1595 -0.4206
C -2.7013 3.4701 1.8244
C 2.1897 -4.0973 1.1494
C -0.7486 -1.4632 -1.3787
C 1.0868 -2.2924 -0.1720
O 0.1850 2.1965 -0.0117
C -1.8464 -1.3317 -2.4340
S -1.5107 0.4923 -2.4867
C 2.0209 -3.4478 -0.0007
H 1.0392 4.0778 1.6104
C -0.0225 3.8891 1.6588
H -2.4313 1.9142 0.3453
N 0.1107 -2.6195 -1.2363
C 0.3867 0.8754 0.2568
C -0.8577 4.6253 2.4923
H -1.5714 -1.7842 -3.3846
N -2.1742 4.4323 2.5873
H 2.5698 -3.7465 -0.8875
H 0.5864 -0.6229 -2.8046
H -0.4160 -3.4329 -0.9370
H 2.5480 -0.7997 0.3069
H -0.4447 5.4087 3.1138
C 0.0499 -0.2939 -1.9131
C 1.8921 -1.0280 -0.5332
C -1.9665 2.6756 0.9542
H 1.6411 -3.8108 2.0373
H -3.7704 3.3283 1.9104
C -0.6034 2.9030 0.8856
H 2.8796 -4.9242 1.2346
C 1.0693 0.2213 -0.9137
O 0.0407 0.3460 1.2754
H 2.5260 -1.2672 -1.3902
H 1.7184 0.9675 -1.3713
SMILES: C=C[C@H]1C[C@H](C(=O)Oc2ccncc2)[C@@H]2SC[C@H]2N1

27
C12H10N4O
H -1.9127 -2.7404 3.5680
H 0.7685 3.8508 -2.4680
C 0.5824 -0.8316 -1.9480
C -0.4921 -0.9416 0.3879
N 1.1450 -2.0665 -1.8170
C 0.0608 1.1917 -0.6226
C -1.2897 -2.9476 1.5057
C -1.2847 -0.8836 2.7221
H 0.0367 3.8821 -0.8608
N 0.3596 1.9939 -1.6807
N 3.1410 3.5965 -0.4138
H 0.5913 1.5105 -2.5383
C -0.7900 -2.3323 0.3838
C -1.5268 -2.2316 2.6972
C 0.7523 3.3660 -1.4950
C 0.0209 -0.2071 -0.7243
H 1.4189 -2.3961 -0.9097
H -1.5199 -4.0032 1.4665
H -0.6628 -2.9070 -0.5197
H -0.7389 1.7279 2.4930
H 1.6825 -2.3747 -2.6085
H -1.4808 -0.2990 3.6114
N -0.1881 1.8605 0.5372
C -0.7841 -0.2267 1.5767
C -0.5682 1.1702 1.5780
O 0.5908 -0.2674 -3.0387
C 2.0881 3.5063 -0.8823
SMILES: N#CCNc1ncc2ccccc2c1C(N)=O

27
C11H11N3O2
N -0.5345 -1.9418 1.8132
H -1.6313 -3.4726 3.5101
O -1.7354 2.1308 -0.5872
C 0.3701 1.5181 -1.4763
H 1.3486 2.5593 -3.0814
C 0.4600 0.3741 -0.6760
C 0.1212 -1.2366 0.8096
H 1.9161 -2.4228 0.4085
C 2.4597 0.8221 -2.5199
C -1.7197 -1.5947 2.4065
C -2.1932 -2.5418 3.4790
C 1.5405 -0.5364 -0.7698
C 1.3884 1.7158 -2.4063
H -2.1080 -2.0424 4.4421
H -3.2439 -2.7566 3.3057
C -0.7795 2.4369 -1.2850
H 0.1407 3.9999 -2.2591
N -0.3891 -0.0773 0.2971
C 1.3041 -1.5632 0.1971
H -1.2639 0.3507 0.5622
O -2.3407 -0.5942 2.1040
N -0.7343 3.6339 -1.9375
H 3.2253 1.0097 -3.2587
C 2.5495 -0.2973 -1.7065
H 3.3846 -0.9776 -1.8023
H -1.4489 4.2919 -1.6830
H -0.0863 -2.7878 2.1140
SMILES: CC(=O)Nc1cc2cccc(C(N)=O)c2[nH]1

17
C5H8FNOS
H 0.4606 2.0174 2.2899
H 1.3024 3.0055 1.0864
S 0.9875 -2.8057 0.3329
H -0.4208 -2.0685 -1.8992
C 1.1791 1.9992 1.4706
H 2.1262 1.6288 1.8581
H -2.4159 -0.6016 -1.8925
O 0.1245 1.5635 -0.6329
H -1.8636 0.1634 -0.3890
C 0.6434 1.1239 0.3676
H -0.0001 -0.3401 -1.9699
N 0.7836 -0.2341 0.6346
C -0.4096 -1.1333 -1.3465
H 1.3032 -0.4790 1.4640
C 0.4556 -1.3360 -0.1354
F -2.4254 -1.7596 -0.2530
C -1.8309 -0.7439 -0.9857
SMILES: CC(=O)NC(=S)CCF

21
C7H8N2O3S
C 0.0505 -1.2339 -1.3121
N 0.0845 0.5141 0.8670
H -1.7222 3.1176 0.0563
H 3.2924 -1.6758 0.8340
H -2.8950 3.2199 1.4021
C 1.2254 -1.0021 -0.6038
H 4.2761 -2.3287 -0.4130
H 2.0951 0.1467 1.0080
O -3.4799 0.9624 -0.2499
C 1.1937 -0.1070 0.4647
S -2.5099 1.0317 0.8034
C -1.1119 -0.5920 -0.9126
H -2.0549 -0.7213 -1.4215
N 3.4799 -1.7774 -0.1455
O 2.5723 -2.1324 -2.1874
H -1.2001 2.7408 1.7347
H 0.0735 -1.9012 -2.1615
C -2.0149 2.7082 1.0189
C -1.0261 0.2505 0.1873
O -2.8009 0.4763 2.0891
C 2.4724 -1.6965 -1.0582
SMILES: CS(=O)(=O)c1ccc(C(N)=O)cn1